# Conformers of COc1cccc2nc(C(=O)NC3CCCCC3)ncc12, computed (gas phase, atoms numbered as in the SMILES, hydrogens last, ±0.4 kJ/mol)

| conformer | shape | relative energy (kJ/mol) |
| --- | --- | --- |
| 1 | C1-O2-C3-C4 -1°; N8-C9-C10-O11 -3°; C9-C10-N12-C13 180°; C10-N12-C13-C14 157°; N12 on C13 axial | 0.00 |
| 2 | C1-O2-C3-C4 0°; N8-C9-C10-O11 -5°; C9-C10-N12-C13 177°; C10-N12-C13-C14 -78°; N12 on C13 axial | 0.08 |
| 3 | C1-O2-C3-C4 0°; N8-C9-C10-O11 -173°; C9-C10-N12-C13 -176°; C10-N12-C13-C14 -159°; N12 on C13 axial | 0.99 |
| 4 | C1-O2-C3-C4 1°; N8-C9-C10-O11 -4°; C9-C10-N12-C13 179°; C10-N12-C13-C14 -78° | 22.66 |